Calculated conformers (isolated molecules, atoms numbered as in the SMILES, hydrogens last, ±0.1 kcal/mol)

**C[Si](C)(C)N(CC(=O)O)C(=O)O**

| conformer | shape | relative energy (kcal/mol) |
| --- | --- | --- |
| 1 | C1-Si2-N5-C6 -8°; Si2-N5-C6-C7 -81°; N5-C6-C7-O8 10°; C6-C7-O9-H24 -179°; Si2-N5-C10-O11 169° | 0.00 |
| 2 | C1-Si2-N5-C6 -7°; Si2-N5-C6-C7 -82°; N5-C6-C7-O8 7°; C6-C7-O9-H24 -179°; Si2-N5-C10-O11 -10° | 0.35 |
| 3 | C1-Si2-N5-C6 -121°; Si2-N5-C6-C7 -90°; N5-C6-C7-O8 113°; C6-C7-O9-H24 0°; Si2-N5-C10-O11 167°; hydrogen bond O9-H···O11 1.81 Å | 0.66 |
| 4 | C1-Si2-N5-C6 -123°; Si2-N5-C6-C7 -95°; N5-C6-C7-O8 -166°; C6-C7-O9-H24 179°; Si2-N5-C10-O11 -7° | 1.61 |

**C[S@](=O)[C@H](CO)C[Si](C)(C)C**

| conformer | shape | relative energy (kcal/mol) |
| --- | --- | --- |
| 1 | C1-S2-C4-C5 171°; S2-C4-C5-O6 -77°; C4-C5-O6-H18 54°; S2-C4-C7-Si8 175°; C4-C7-Si8-C9 -79°; hydrogen bond O6-H···O3 1.98 Å | 0.00 |
| 2 | C1-S2-C4-C5 69°; S2-C4-C5-O6 69°; C4-C5-O6-H18 -55°; S2-C4-C7-Si8 -148°; C4-C7-Si8-C9 -61°; hydrogen bond O6-H···O3 1.93 Å | 0.07 |
| 3 | C1-S2-C4-C5 71°; S2-C4-C5-O6 68°; C4-C5-O6-H18 -56°; S2-C4-C7-Si8 -58°; C4-C7-Si8-C9 -39°; hydrogen bond O6-H···O3 1.91 Å | 0.37 |
| 4 | C1-S2-C4-C5 70°; S2-C4-C5-O6 -85°; C4-C5-O6-H18 173°; S2-C4-C7-Si8 -163°; C4-C7-Si8-C9 162° | 2.36 |

**C[S@](=O)[C@@H](CO)C[Si](C)(C)C**

| conformer | shape | relative energy (kcal/mol) |
| --- | --- | --- |
| 1 | C1-S2-C4-C5 156°; S2-C4-C5-O6 -75°; C4-C5-O6-H18 57°; S2-C4-C7-Si8 150°; C4-C7-Si8-C9 55°; hydrogen bond O6-H···O3 1.95 Å | 0.00 |
| 2 | C1-S2-C4-C5 75°; S2-C4-C5-O6 73°; C4-C5-O6-H18 -61°; S2-C4-C7-Si8 177°; C4-C7-Si8-C9 -159°; hydrogen bond O6-H···O3 1.95 Å | 0.72 |
| 3 | C1-S2-C4-C5 150°; S2-C4-C5-O6 -74°; C4-C5-O6-H18 59°; S2-C4-C7-Si8 -76°; C4-C7-Si8-C9 170°; hydrogen bond O6-H···O3 1.92 Å | 2.01 |
| 4 | C1-S2-C4-C5 76°; S2-C4-C5-O6 71°; C4-C5-O6-H18 -60°; S2-C4-C7-Si8 80°; C4-C7-Si8-C9 56°; hydrogen bond O6-H···O3 1.94 Å | 2.28 |
| 5 | C1-S2-C4-C5 84°; S2-C4-C5-O6 66°; C4-C5-O6-H18 -64°; S2-C4-C7-Si8 -72°; C4-C7-Si8-C9 47°; hydrogen bond O6-H···O3 1.87 Å | 2.83 |

**CC(C)(C)[C@H]1CCC[C@H](F)[C@@]1(Cl)C(=O)c1nnon1**

| conformer | shape | relative energy (kcal/mol) |
| --- | --- | --- |
| 1 | C1-C2-C5-C6 38°; C9-C11-C13-O14 20°; C11-C13-C15-N16 163°; C2 on C5 axial; F10 on C9 equatorial; Cl12 on C11 axial; C13 on C11 equatorial | 0.00 |
| 2 | C1-C2-C5-C6 -96°; C9-C11-C13-O14 91°; C11-C13-C15-N16 55°; C2 on C5 equatorial; F10 on C9 axial; Cl12 on C11 equatorial; C13 on C11 axial | 2.01 |
| 3 | C1-C2-C5-C6 -33°; C9-C11-C13-O14 110°; C11-C13-C15-N16 -144°; C2 on C5 equatorial; F10 on C9 axial; Cl12 on C11 equatorial; C13 on C11 axial | 2.29 |
| 4 | C1-C2-C5-C6 174°; C9-C11-C13-O14 60°; C11-C13-C15-N16 -64°; C2 on C5 equatorial; F10 on C9 axial; Cl12 on C11 equatorial; C13 on C11 axial | 2.66 |
| 5 | C1-C2-C5-C6 175°; C9-C11-C13-O14 58°; C11-C13-C15-N16 129°; C2 on C5 equatorial; F10 on C9 axial; Cl12 on C11 equatorial; C13 on C11 axial | 3.03 |